A distorted molecule: computed positions (Å), relaxed positions (Å), forces (meV/Å, ±9) and work on the way back, half of force times distance (meV); atoms in the order of the SMILES, hydrogens last

C/C=C/C=C\Br

{"atoms": ["C", "C", "C", "C", "C", "Br", "H", "H", "H", "H", "H", "H", "H"],
 "positions": [[0.42, -0.16, 2.301], [0.694, 0.11, 0.86], [-0.203, -0.049, -0.124], [0.103, 0.224, -1.513], [-0.723, 0.097, -2.556], [-2.509, -0.487, -2.412], [0.568, 0.739, 2.9], [-0.806, -0.574, 2.478], [1.099, -0.918, 2.692], [1.69, 0.456, 0.603], [-1.204, -0.394, 0.111], [1.105, 0.57, -1.74], [-0.436, 0.316, -3.57]],
 "relaxed_positions": [[0.42, -0.16, 2.301], [0.694, 0.11, 0.86], [-0.203, -0.049, -0.124], [0.103, 0.224, -1.513], [-0.723, 0.097, -2.556], [-2.509, -0.487, -2.412], [0.568, 0.739, 2.9], [-0.602, -0.505, 2.448], [1.099, -0.918, 2.692], [1.69, 0.456, 0.603], [-1.204, -0.394, 0.111], [1.105, 0.57, -1.74], [-0.436, 0.316, -3.57]],
 "forces": [[-3180.0, -1077.0, 407.0], [-308.0, -103.0, 0.0], [18.0, 6.0, 5.0], [-13.0, 4.0, -27.0], [-1.0, -9.0, 25.0], [11.0, 5.0, -2.0], [-183.0, -30.0, 43.0], [3743.0, 1263.0, -523.0], [-172.0, -83.0, 29.0], [38.0, 9.0, 41.0], [30.0, 7.0, 12.0], [14.0, 4.0, -11.0], [3.0, 2.0, -2.0]],
 "work": [[0.0], [0.0], [0.0], [0.0], [0.0], [0.0], [0.0], [433.0], [0.0], [0.0], [0.0], [0.0], [0.0]]}

Sum of the work: 433 meV. Energy above the relaxed shape: 532 meV